Geometry, computed (isolated molecules, Å, at the energy minimum)

CC(=O)/N=C\C=C\CC#N, C7H8N2O

Rotational constants (GHz): 2.220, 0.693, 0.583

18
CC(=O)/N=C\C=C\CC#N
C 0.3374 -1.0401 -2.0671
C 0.1699 0.9556 2.8174
C -0.2081 -0.2542 0.6347
H 0.6706 0.1954 0.1882
H -1.8765 -1.6137 0.3243
H -0.5061 0.7953 -2.7552
H 0.5388 0.4103 3.6879
C -0.5568 0.0204 1.8951
C 1.2956 1.6366 2.1816
C 0.0079 -0.0726 -3.1682
O 1.4494 -1.4496 -1.8319
H -0.6689 -0.5454 -3.8774
H 0.9217 0.2343 -3.6656
H -1.4298 -0.4594 2.3233
H -0.5194 1.7120 3.1966
N -0.7949 -1.5165 -1.3761
N 2.1753 2.1723 1.6577
C -1.0064 -1.1806 -0.1654

CC(=O)/N=C/C=C/N, C5H8N2O

Rotational constants (GHz): 8.398, 0.748, 0.698

16
CC(=O)/N=C/C=C/N
C -0.2830 0.5597 -2.4153
H -0.9779 1.3625 -2.2019
C 0.1967 -0.1878 -1.3979
H 1.5109 0.0247 3.1804
C 0.5510 -0.4581 3.3581
O -1.4910 0.2223 2.3165
N 0.0624 0.4407 -3.7287
H -0.9360 0.9027 0.0898
H 0.7420 -1.5277 3.4339
C -0.2226 0.0862 -0.0575
H 0.5559 -0.3842 -4.0181
N 0.2048 -0.5841 0.9542
H 0.8924 -0.9994 -1.5653
H 0.1010 -0.0916 4.2745
C -0.3648 -0.2103 2.1952
H -0.5418 0.8444 -4.4179

CC(=O)/N=C\C=C/N, C5H8N2O

Rotational constants (GHz): 2.976, 1.731, 1.361

16
CC(=O)/N=C\C=C/N
H 0.8350 0.8200 1.4366
H -0.0882 2.0280 2.2324
C -0.4802 -1.5364 0.2194
C -1.4466 -0.5475 0.6586
H -2.0987 1.1506 1.6719
H -0.8095 -2.5695 0.3168
C 1.2890 -0.2048 -0.6561
H 1.3450 -0.6211 -2.7485
C -1.2229 0.6023 1.3491
N 0.6937 -1.3879 -0.2650
N -0.0615 1.1355 1.7817
O 2.0618 0.4179 0.0520
H -0.0660 0.2884 -2.2232
H 1.5213 1.1004 -2.3211
H -2.4811 -0.8494 0.5807
C 1.0091 0.1734 -2.0852

CC(=O)/N=C\C=C\N, C5H8N2O

Rotational constants (GHz): 4.930, 0.944, 0.887

16
CC(=O)/N=C\C=C\N
C -0.6285 0.9797 -0.2050
H 3.1192 2.1069 1.8825
H -1.6291 -3.0740 -1.1705
O -0.1082 -1.2355 -2.0370
C -1.0531 -1.0263 -1.3066
H -0.9767 1.9815 0.0446
N 2.5830 1.3032 1.6164
H 0.9201 2.4783 1.2646
H 3.1248 0.5247 1.2861
C -1.9924 -2.1055 -0.8435
N -1.4350 0.2569 -0.8910
H 1.1029 -0.3350 0.0379
C 0.6771 0.6260 0.2929
H -2.0831 -2.0778 0.2420
C 1.3613 1.5142 1.0417
H -2.9824 -1.9173 -1.2552

CC(=O)/N=C/C=C/c1ccc(C)cc1, C12H13NO

Rotational constants (GHz): 3.219, 0.195, 0.187

27
CC(=O)/N=C/C=C/c1ccc(C)cc1
H 0.6053 4.4666 -0.7739
H -2.7314 2.0807 -1.9759
H 0.1609 -6.0697 1.8504
C -1.8274 4.6385 -1.9975
C 1.5292 -4.4784 1.5639
N 0.6377 -3.5317 0.9979
C 0.3103 -1.2840 0.2906
C 1.0933 -2.3383 0.8914
C -1.7616 2.1698 -1.5032
C 0.8420 -5.4713 2.4539
H 1.7710 0.1681 0.6186
H -2.7053 4.8973 -1.4049
C 0.7833 -0.0264 0.2113
C -1.1450 3.4242 -1.4369
C 0.1054 3.5089 -0.8327
H -1.1595 5.4970 -2.0021
C -1.1540 1.0425 -0.9799
H 0.2384 -4.9498 3.1951
H -2.1626 4.4608 -3.0187
H 2.0921 -2.0857 1.2576
C 0.7204 2.3788 -0.3054
H -0.6666 -1.5619 -0.0817
C 0.1028 1.1284 -0.3651
H 1.5739 -6.1107 2.9354
O 2.7107 -4.5076 1.3050
H 1.6935 2.4655 0.1609
H -1.6569 0.0885 -1.0542